## Deprotonation enthalpies of NCCC=CCC1CC1, calculated (isolated molecules, 298.15 K, from a machine-learned potential, ±0.5 kcal/mol)

ion formed        atom  deprotonation enthalpy (kcal/mol)
[NH-]CCC=CCC1CC1  N     395.3